# Computed bond dissociation enthalpies (gas phase, 298.15 K, from a machine-learned potential, ±0.5 kcal/mol)

## CC(=O)CCSSCc1ccc(Cl)cc1

bond: radicals formed | bond dissociation enthalpy (kcal/mol)
- C-C: methyl radical ([CH3]) + O=[C]CCSSCc1ccc(Cl)cc1 | 85.6
- C-C: acetyl radical (C[C]=O) + [CH2]CSSCc1ccc(Cl)cc1 | 84.1
- C-C: [CH2]C(C)=O + [CH2]SSCc1ccc(Cl)cc1 | 81.1
- C-S: [CH2]CC(C)=O + [S]SCc1ccc(Cl)cc1 | 62.4
- S-S: CC(=O)CC[S] + [S]Cc1ccc(Cl)cc1 | 69.9
- C-S: CC(=O)CCS[S] + [CH2]c1ccc(Cl)cc1 | 49.2
- C-C: [CH2]SSCCC(C)=O + Clc1cc[c]cc1 | 100.7
- C-Cl: CC(=O)CCSSCc1cc[c]cc1 + chlorine atom ([Cl]) | 97.1
- C-H: [CH2]C(=O)CCSSCc1ccc(Cl)cc1 + hydrogen atom ([H]) | 96.8
- C-H: CC(=O)[CH]CSSCc1ccc(Cl)cc1 + hydrogen atom ([H]) | 91.4
- C-H: CC(=O)C[CH]SSCc1ccc(Cl)cc1 + hydrogen atom ([H]) | 94.4
- C-H: CC(=O)CCSS[CH]c1ccc(Cl)cc1 + hydrogen atom ([H]) | 87.2
- C-H: CC(=O)CCSSCc1[c]cc(Cl)cc1 + hydrogen atom ([H]) | 114.3
- C-H: CC(=O)CCSSCc1c[c]c(Cl)cc1 + hydrogen atom ([H]) | 114.3

## CC(=O)CSSCC1CO1

- C-C: methyl radical ([CH3]) + O=[C]CSSCC1CO1 | 85.6
- C-C: acetyl radical (C[C]=O) + [CH2]SSCC1CO1 | 77.9
- C-S: [CH2]C(C)=O + [S]SCC1CO1 | 54.3
- S-S: CC(=O)C[S] + [S]CC1CO1 | 67.5
- C-S: CC(=O)CS[S] + [CH2]C1CO1 | 59.1
- C-C: [CH2]SSCC(C)=O + [CH]1CO1 | 92.0
- C-H: [CH2]C(=O)CSSCC1CO1 + hydrogen atom ([H]) | 96.0
- C-H: CC(=O)[CH]SSCC1CO1 + hydrogen atom ([H]) | 88.1
- C-H: CC(=O)CSS[CH]C1CO1 + hydrogen atom ([H]) | 93.6
- C-H: CC(=O)CSSC[C]1CO1 + hydrogen atom ([H]) | 104.4
- C-H: CC(=O)CSSCC1[CH]O1 + hydrogen atom ([H]) | 103.8

## CC(=O)CSSCCF

- C-C: methyl radical ([CH3]) + O=[C]CSSCCF | 84.5
- C-C: acetyl radical (C[C]=O) + [CH2]SSCCF | 77.0
- C-S: [CH2]C(C)=O + FCCS[S] | 52.9
- S-S: CC(=O)C[S] + FCC[S] | 65.9
- C-S: CC(=O)CS[S] + [CH2]CF | 60.5
- C-C: [CH2]SSCC(C)=O + [CH2]F | 86.3
- C-F: [CH2]CSSCC(C)=O + fluorine atom ([F]) | 110.9
- C-H: [CH2]C(=O)CSSCCF + hydrogen atom ([H]) | 96.1
- C-H: CC(=O)[CH]SSCCF + hydrogen atom ([H]) | 87.3
- C-H: CC(=O)CSS[CH]CF + hydrogen atom ([H]) | 95.0
- C-H: CC(=O)CSSC[CH]F + hydrogen atom ([H]) | 97.9

## CC(=O)CSSCc1ccccc1

- C-C: methyl radical ([CH3]) + O=[C]CSSCc1ccccc1 | 85.5
- C-C: acetyl radical (C[C]=O) + [CH2]SSCc1ccccc1 | 78.5
- C-S: [CH2]C(C)=O + [S]SCc1ccccc1 | 54.8
- S-S: CC(=O)C[S] + [S]Cc1ccccc1 | 69.3
- C-S: CC(=O)CS[S] + benzyl radical ([CH2]c1ccccc1) | 50.6
- C-C: [CH2]SSCC(C)=O + phenyl radical ([c]1ccccc1) | 100.0
- C-H: [CH2]C(=O)CSSCc1ccccc1 + hydrogen atom ([H]) | 96.1
- C-H: CC(=O)[CH]SSCc1ccccc1 + hydrogen atom ([H]) | 86.1
- C-H: CC(=O)CSS[CH]c1ccccc1 + hydrogen atom ([H]) | 87.1
- C-H: CC(=O)CSSCc1[c]cccc1 + hydrogen atom ([H]) | 113.1
- C-H: CC(=O)CSSCc1c[c]ccc1 + hydrogen atom ([H]) | 112.7
- C-H: CC(=O)CSSCc1cc[c]cc1 + hydrogen atom ([H]) | 112.9